Computed conformers (isolated molecules, atoms numbered as in the SMILES, hydrogens last, machine-learned potential, ±0.4 kJ/mol):

N#CCc1cc(CF)on1:

conformer: shape, ΔE (kJ/mol)
- 1: C2-C3-C4-C5 -46°; C5-C6-C7-F8 -99°, 0.0
- 2: C2-C3-C4-C5 -45°; C5-C6-C7-F8 -1°, 0.4

CN[C@H]1CC[C@H](OC(F)(F)F)CS1:

- 1: C1-N2-C3-C4 175°; C5-C6-O7-C8 110°; C6-O7-C8-F9 -178°; N2 on C3 equatorial; O7 on C6 equatorial, 0.0
- 2: C1-N2-C3-C4 -63°; C5-C6-O7-C8 115°; C6-O7-C8-F9 -179°; N2 on C3 equatorial; O7 on C6 equatorial, 5.3
- 3: C1-N2-C3-C4 71°; C5-C6-O7-C8 136°; C6-O7-C8-F9 57°; N2 on C3 equatorial; O7 on C6 equatorial, 10.9
- 4: C1-N2-C3-C4 73°; C5-C6-O7-C8 135°; C6-O7-C8-F9 57°; N2 on C3 equatorial; O7 on C6 equatorial, 11.5
- 5: C1-N2-C3-C4 70°; C5-C6-O7-C8 171°; C6-O7-C8-F9 -163°; N2 on C3 equatorial; O7 on C6 equatorial, 14.5

O=S(=O)(Nc1cc[nH]n1)[C@H]1CCC[C@H]2C[C@H]21:

- 1: O1-S2-N4-C5 -44°; S2-N4-C5-C6 50°; O1-S2-C10-C11 48°, 0.0
- 2: O1-S2-N4-C5 57°; S2-N4-C5-C6 -52°; O1-S2-C10-C11 70°, 0.2
- 3: O1-S2-N4-C5 172°; S2-N4-C5-C6 52°; O1-S2-C10-C11 -50°, 2.1
- 4: O1-S2-N4-C5 -173°; S2-N4-C5-C6 48°; O1-S2-C10-C11 67°, 4.3
- 5: O1-S2-N4-C5 173°; S2-N4-C5-C6 48°; O1-S2-C10-C11 -47°, 4.5

O=S(=O)(Nc1cc[nH]n1)[C@H]1CCC[C@H]2C[C@@H]21:

- 1: O1-S2-N4-C5 -174°; S2-N4-C5-C6 -51°; O1-S2-C10-C11 -68°, 0.0
- 2: O1-S2-N4-C5 179°; S2-N4-C5-C6 52°; O1-S2-C10-C11 67°, 1.8
- 3: O1-S2-N4-C5 177°; S2-N4-C5-C6 51°; O1-S2-C10-C11 169°, 3.3
- 4: O1-S2-N4-C5 -58°; S2-N4-C5-C6 50°; O1-S2-C10-C11 178°, 4.5
- 5: O1-S2-N4-C5 174°; S2-N4-C5-C6 -45°; O1-S2-C10-C11 55°, 5.3

C=CC/C(O)=C/C(=O)CCC(=O)O:

- 1: C1-C2-C3-C4 -123°; C2-C3-C4-O5 -62°; C3-C4-O5-H19 -180°; C4-C6-C7-O8 1°; C6-C7-C9-C10 166°; hydrogen bond O5-H···O8 1.65 Å, 0.0
- 2: C1-C2-C3-C4 -116°; C2-C3-C4-O5 -166°; C3-C4-O5-H19 -179°; C4-C6-C7-O8 0°; C6-C7-C9-C10 173°; hydrogen bond O5-H···O8 1.66 Å, 2.3
- 3: C1-C2-C3-C4 -124°; C2-C3-C4-O5 -65°; C3-C4-O5-H19 179°; C4-C6-C7-O8 -1°; C6-C7-C9-C10 178°; hydrogen bond O5-H···O8 1.66 Å, 2.9
- 4: C1-C2-C3-C4 -116°; C2-C3-C4-O5 72°; C3-C4-O5-H19 -179°; C4-C6-C7-O8 1°; C6-C7-C9-C10 -180°; hydrogen bond O5-H···O8 1.67 Å, 5.2
- 5: C1-C2-C3-C4 122°; C2-C3-C4-O5 63°; C3-C4-O5-H19 -179°; C4-C6-C7-O8 0°; C6-C7-C9-C10 175°; hydrogen bond O5-H···O8 1.66 Å, 6.0

C=CC/C(O)=C\C(=O)CCC(=O)O:

- 1: C1-C2-C3-C4 108°; C2-C3-C4-O5 -44°; C3-C4-O5-H19 10°; C4-C6-C7-O8 4°; C6-C7-C9-C10 179°, 0.0
- 2: C1-C2-C3-C4 106°; C2-C3-C4-O5 -40°; C3-C4-O5-H19 8°; C4-C6-C7-O8 3°; C6-C7-C9-C10 168°; hydrogen bond O13-H···O8 1.77 Å, 0.5
- 3: C1-C2-C3-C4 115°; C2-C3-C4-O5 81°; C3-C4-O5-H19 -176°; C4-C6-C7-O8 3°; C6-C7-C9-C10 -176°, 0.9
- 4: C1-C2-C3-C4 111°; C2-C3-C4-O5 -94°; C3-C4-O5-H19 176°; C4-C6-C7-O8 -8°; C6-C7-C9-C10 -179°, 2.7
- 5: C1-C2-C3-C4 -117°; C2-C3-C4-O5 -83°; C3-C4-O5-H19 -7°; C4-C6-C7-O8 -6°; C6-C7-C9-C10 -175°, 5.5